# Computed reaction enthalpies from bond strengths (isolated molecules, 298.15 K, bond dissociation enthalpies in kcal/mol, from a machine-learned potential, ±0.5 kcal/mol)

CN(CC#N)C(=O)CC(C)(C)C + S -> CC(C)(C)S + CC(=O)N(C)CC#N: ΔH 1.7 kcal/mol
  broken: C-C in CN(CC#N)C(=O)CC(C)(C)C 83.0, S-H in S 90.9
  formed: C-S in CC(C)(C)S 73.0, C-H in CC(=O)N(C)CC#N 99.2

CN(CC#N)C(=O)CC1CO1 + Cl -> O=C(Cl)CC1CO1 + CNCC#N: ΔH 13.8 kcal/mol
  broken: C-N in CN(CC#N)C(=O)CC1CO1 92.0, Cl-H in Cl 103.0
  formed: C-Cl in O=C(Cl)CC1CO1 84.3, N-H in CNCC#N 96.9

CN(CC#N)C(=O)CCN + C -> CN(C)C(=O)CCN + CC#N: ΔH 0.1 kcal/mol
  broken: N-C in CN(CC#N)C(=O)CCN 80.6, C-H in C 104.7
  formed: N-C in CN(C)C(=O)CCN 88.9, C-H in CC#N 96.3

CN(CC#N)C(=O)CCO + S -> OCCS + CN(C=O)CC#N: ΔH 9.0 kcal/mol
  broken: C-C in CN(CC#N)C(=O)CCO 89.9, S-H in S 90.9
  formed: C-S in OCCS 76.5, C-H in CN(C=O)CC#N 95.3

CN(CC#N)C(=O)CCl + [H][H] -> CCl + CN(C=O)CC#N: ΔH -8.4 kcal/mol
  broken: C-C in CN(CC#N)C(=O)CCl 81.9, H-H in [H][H] 104.1
  formed: C-H in CCl 99.1, C-H in CN(C=O)CC#N 95.3